# Calculated enthalpies of homolysis (gas phase, 298.15 K, machine-learned potential, ±0.5 kcal/mol)

## CS(=O)C1CCCO1

bond,radicals formed,enthalpy of homolysis (kcal/mol)
C-S,methyl radical ([CH3]) + O=[S]C1CCCO1,55.9
C-S,C[S]=O + [CH]1CCCO1,50.8
C-H,[CH2]S(=O)C1CCCO1 + hydrogen atom ([H]),101.2
C-H,CS(=O)[C]1CCCO1 + hydrogen atom ([H]),94.1
C-H,CS(=O)C1[CH]CCO1 + hydrogen atom ([H]),98.0
C-H,CS(=O)C1C[CH]CO1 + hydrogen atom ([H]),98.9
C-H,CS(=O)C1CC[CH]O1 + hydrogen atom ([H]),95.2

## CSC1CCCO1

bond,radicals formed,enthalpy of homolysis (kcal/mol)
C-S,methyl radical ([CH3]) + [S]C1CCCO1,75.1
C-S,C[S] + [CH]1CCCO1,70.4
C-H,[CH2]SC1CCCO1 + hydrogen atom ([H]),94.6
C-H,CS[C]1CCCO1 + hydrogen atom ([H]),91.8
C-H,CSC1[CH]CCO1 + hydrogen atom ([H]),97.6
C-H,CSC1C[CH]CO1 + hydrogen atom ([H]),98.2
C-H,CSC1CC[CH]O1 + hydrogen atom ([H]),94.9

## C[Si](C)(C)C1CCCO1

bond,radicals formed,enthalpy of homolysis (kcal/mol)
C-Si,methyl radical ([CH3]) + C[Si](C)C1CCCO1,92.8
C-Si,C[Si](C)C + [CH]1CCCO1,81.5
C-H,[CH2][Si](C)(C)C1CCCO1 + hydrogen atom ([H]),101.1
C-H,C[Si](C)(C)[C]1CCCO1 + hydrogen atom ([H]),86.5
C-H,C[Si](C)(C)C1[CH]CCO1 + hydrogen atom ([H]),96.1
C-H,C[Si](C)(C)C1C[CH]CO1 + hydrogen atom ([H]),97.9
C-H,C[Si](C)(C)C1CC[CH]O1 + hydrogen atom ([H]),93.3

## Cc1ccc(C2CCCO2)cc1

bond,radicals formed,enthalpy of homolysis (kcal/mol)
C-C,methyl radical ([CH3]) + [c]1ccc(C2CCCO2)cc1,103.3
C-C,Cc1cc[c]cc1 + [CH]1CCCO1,98.2
C-H,[CH2]c1ccc(C2CCCO2)cc1 + hydrogen atom ([H]),89.3
C-H,Cc1[c]cc(C2CCCO2)cc1 + hydrogen atom ([H]),112.3
C-H,Cc1c[c]c(C2CCCO2)cc1 + hydrogen atom ([H]),112.0
C-H,Cc1ccc([C]2CCCO2)cc1 + hydrogen atom ([H]),80.7
C-H,Cc1ccc(C2[CH]CCO2)cc1 + hydrogen atom ([H]),98.6
C-H,Cc1ccc(C2C[CH]CO2)cc1 + hydrogen atom ([H]),98.1
C-H,Cc1ccc(C2CC[CH]O2)cc1 + hydrogen atom ([H]),93.5

## FC(F)(F)C1CCCO1

bond,radicals formed,enthalpy of homolysis (kcal/mol)
C-F,fluorine atom ([F]) + F[C](F)C1CCCO1,127.5
C-C,F[C](F)F + [CH]1CCCO1,94.8
C-H,FC(F)(F)[C]1CCCO1 + hydrogen atom ([H]),94.6
C-H,FC(F)(F)C1[CH]CCO1 + hydrogen atom ([H]),99.0
C-H,FC(F)(F)C1C[CH]CO1 + hydrogen atom ([H]),98.8
C-H,FC(F)(F)C1CC[CH]O1 + hydrogen atom ([H]),95.0

## FC(F)(F)OC1CCCO1

bond,radicals formed,enthalpy of homolysis (kcal/mol)
C-F,fluorine atom ([F]) + F[C](F)OC1CCCO1,127.5
C-O,F[C](F)F + [O]C1CCCO1,103.4
C-O,[O]C(F)(F)F + [CH]1CCCO1,101.0
C-H,FC(F)(F)O[C]1CCCO1 + hydrogen atom ([H]),99.1
C-H,FC(F)(F)OC1[CH]CCO1 + hydrogen atom ([H]),99.8
C-H,FC(F)(F)OC1C[CH]CO1 + hydrogen atom ([H]),98.7
C-H,FC(F)(F)OC1CC[CH]O1 + hydrogen atom ([H]),95.9

## FC(F)(F)c1ccc(C2CCCO2)cc1

bond,radicals formed,enthalpy of homolysis (kcal/mol)
C-F,fluorine atom ([F]) + F[C](F)c1ccc(C2CCCO2)cc1,119.7
C-C,F[C](F)F + [c]1ccc(C2CCCO2)cc1,111.2
C-C,FC(F)(F)c1cc[c]cc1 + [CH]1CCCO1,98.9
C-H,FC(F)(F)c1[c]cc(C2CCCO2)cc1 + hydrogen atom ([H]),113.9
C-H,FC(F)(F)c1c[c]c(C2CCCO2)cc1 + hydrogen atom ([H]),113.0
C-H,FC(F)(F)c1ccc([C]2CCCO2)cc1 + hydrogen atom ([H]),79.5
C-H,FC(F)(F)c1ccc(C2[CH]CCO2)cc1 + hydrogen atom ([H]),98.7
C-H,FC(F)(F)c1ccc(C2C[CH]CO2)cc1 + hydrogen atom ([H]),98.2
C-H,FC(F)(F)c1ccc(C2CC[CH]O2)cc1 + hydrogen atom ([H]),93.8

## FCC1CCCO1

bond,radicals formed,enthalpy of homolysis (kcal/mol)
C-F,fluorine atom ([F]) + [CH2]C1CCCO1,113.6
C-C,[CH2]F + [CH]1CCCO1,87.3
C-H,F[CH]C1CCCO1 + hydrogen atom ([H]),100.1
C-H,FC[C]1CCCO1 + hydrogen atom ([H]),91.6
C-H,FCC1[CH]CCO1 + hydrogen atom ([H]),98.9
C-H,FCC1C[CH]CO1 + hydrogen atom ([H]),98.7
C-H,FCC1CC[CH]O1 + hydrogen atom ([H]),94.2